Calculated binding of pairs of molecules (gas phase, best geometry found, against the relaxed molecules far apart, ±0.1 kcal/mol):

| pair | binding energy (kcal/mol) |
| --- | --- |
| CC#N with O=c1cccc[nH]1 | 10.0 |
| OCCCCF with CNC | 7.6 |
| FC(F)(F)C=S with C=C | 2.3 |
| CC(=N)OCN with C1CCOC1 | 5.5 |
| CC[C@@H](O)S with OC=O | 6.9 |
| CN(C)CC=S with CC=O | 4.0 |